Bond strengths, calculated (gas phase, 298.15 K, ±0.02 eV)

**O=[N+]([O-])c1cc(C2CC2)no1**

{"bond": "C-H", "radicals_formed": "O=[N+]([O-])c1[c]c(C2CC2)no1 + hydrogen atom, [H]", "bond_dissociation_enthalpy_ev": 5.309}
{"bond": "C-C", "radicals_formed": "O=[N+]([O-])c1c[c]no1 + [CH]1CC1", "bond_dissociation_enthalpy_ev": 5.235}
{"bond": "C-H", "radicals_formed": "O=[N+]([O-])c1cc(C2[CH]C2)no1 + hydrogen atom, [H]", "bond_dissociation_enthalpy_ev": 4.737}
{"bond": "C-H", "radicals_formed": "O=[N+]([O-])c1cc([C]2CC2)no1 + hydrogen atom, [H]", "bond_dissociation_enthalpy_ev": 4.440}
{"bond": "C-N", "radicals_formed": "O=[N+][O-] + [c]1cc(C2CC2)no1", "bond_dissociation_enthalpy_ev": 3.038}

**O=[N+]([O-])c1cc(CO)no1**

{"bond": "C-H", "radicals_formed": "O=[N+]([O-])c1[c]c(CO)no1 + hydrogen atom, [H]", "bond_dissociation_enthalpy_ev": 5.361}
{"bond": "O-H", "radicals_formed": "[O]Cc1cc([N+](=O)[O-])on1 + hydrogen atom, [H]", "bond_dissociation_enthalpy_ev": 4.621}
{"bond": "C-C", "radicals_formed": "O=[N+]([O-])c1c[c]no1 + [CH2]O", "bond_dissociation_enthalpy_ev": 4.589}
{"bond": "C-O", "radicals_formed": "[CH2]c1cc([N+](=O)[O-])on1 + hydroxyl radical, [OH]", "bond_dissociation_enthalpy_ev": 3.642}
{"bond": "C-H", "radicals_formed": "O=[N+]([O-])c1cc([CH]O)no1 + hydrogen atom, [H]", "bond_dissociation_enthalpy_ev": 3.602}
{"bond": "C-N", "radicals_formed": "O=[N+][O-] + OCc1c[c]on1", "bond_dissociation_enthalpy_ev": 3.018}

**O=[N+]([O-])c1cc(Cc2ccccc2)no1**

{"bond": "C-H", "radicals_formed": "O=[N+]([O-])c1[c]c(Cc2ccccc2)no1 + hydrogen atom, [H]", "bond_dissociation_enthalpy_ev": 5.341}
{"bond": "C-H", "radicals_formed": "O=[N+]([O-])c1cc(Cc2cc[c]cc2)no1 + hydrogen atom, [H]", "bond_dissociation_enthalpy_ev": 4.908}
{"bond": "C-H", "radicals_formed": "O=[N+]([O-])c1cc(Cc2c[c]ccc2)no1 + hydrogen atom, [H]", "bond_dissociation_enthalpy_ev": 4.896}
{"bond": "C-H", "radicals_formed": "O=[N+]([O-])c1cc(Cc2[c]cccc2)no1 + hydrogen atom, [H]", "bond_dissociation_enthalpy_ev": 4.890}
{"bond": "C-C", "radicals_formed": "O=[N+]([O-])c1c[c]no1 + benzyl radical, [CH2]c1ccccc1", "bond_dissociation_enthalpy_ev": 4.290}
{"bond": "C-C", "radicals_formed": "[CH2]c1cc([N+](=O)[O-])on1 + phenyl radical, [c]1ccccc1", "bond_dissociation_enthalpy_ev": 4.109}
{"bond": "C-H", "radicals_formed": "O=[N+]([O-])c1cc([CH]c2ccccc2)no1 + hydrogen atom, [H]", "bond_dissociation_enthalpy_ev": 3.681}
{"bond": "C-N", "radicals_formed": "O=[N+][O-] + [c]1cc(Cc2ccccc2)no1", "bond_dissociation_enthalpy_ev": 3.035}

**O=[N+]([O-])c1cc(F)no1**

{"bond": "C-F", "radicals_formed": "O=[N+]([O-])c1c[c]no1 + fluorine atom, [F]", "bond_dissociation_enthalpy_ev": 5.513}
{"bond": "C-H", "radicals_formed": "O=[N+]([O-])c1[c]c(F)no1 + hydrogen atom, [H]", "bond_dissociation_enthalpy_ev": 5.410}
{"bond": "C-N", "radicals_formed": "O=[N+][O-] + Fc1c[c]on1", "bond_dissociation_enthalpy_ev": 2.982}

**O=[N+]([O-])c1cc(F)on1**

{"bond": "C-F", "radicals_formed": "O=[N+]([O-])c1c[c]on1 + fluorine atom, [F]", "bond_dissociation_enthalpy_ev": 5.612}
{"bond": "C-H", "radicals_formed": "O=[N+]([O-])c1[c]c(F)on1 + hydrogen atom, [H]", "bond_dissociation_enthalpy_ev": 5.439}
{"bond": "C-N", "radicals_formed": "O=[N+][O-] + Fc1c[c]no1", "bond_dissociation_enthalpy_ev": 2.922}

**O=[N+]([O-])c1cc(O)on1**

{"bond": "C-H", "radicals_formed": "O=[N+]([O-])c1[c]c(O)on1 + hydrogen atom, [H]", "bond_dissociation_enthalpy_ev": 5.425}
{"bond": "C-O", "radicals_formed": "O=[N+]([O-])c1c[c]on1 + hydroxyl radical, [OH]", "bond_dissociation_enthalpy_ev": 5.211}
{"bond": "O-H", "radicals_formed": "[O]c1cc([N+](=O)[O-])no1 + hydrogen atom, [H]", "bond_dissociation_enthalpy_ev": 3.507}
{"bond": "C-N", "radicals_formed": "O=[N+][O-] + Oc1c[c]no1", "bond_dissociation_enthalpy_ev": 2.953}